Computed conformers (gas phase, atoms numbered as in the SMILES, hydrogens last, ±0.4 kJ/mol)

OB(O)/C=C/C=C/C=C\OC(F)(F)F:

| conformer | shape | ΔE (kJ/mol) |
| --- | --- | --- |
| 1 | H15-O1-B2-O3 0°; O1-B2-O3-H16 -180°; O1-B2-C4-C5 0°; C4-C5-C6-C7 -180°; C6-C7-C8-C9 180° | 0.0 |
| 2 | H15-O1-B2-O3 0°; O1-B2-O3-H16 -180°; O1-B2-C4-C5 -179°; C4-C5-C6-C7 179°; C6-C7-C8-C9 179° | 1.7 |
| 3 | H15-O1-B2-O3 0°; O1-B2-O3-H16 -1°; O1-B2-C4-C5 179°; C4-C5-C6-C7 -180°; C6-C7-C8-C9 3° | 20.7 |
| 4 | H15-O1-B2-O3 -179°; O1-B2-O3-H16 180°; O1-B2-C4-C5 3°; C4-C5-C6-C7 -180°; C6-C7-C8-C9 3° | 21.4 |

CC(=O)[C@@H]1C[C@@H]1/C=C/C(F)(F)F:

| conformer | shape | ΔE (kJ/mol) |
| --- | --- | --- |
| 1 | C1-C2-C4-C5 -163°; C5-C6-C7-C8 148°; C7-C8-C9-F10 121° | 0.0 |
| 2 | C1-C2-C4-C5 -176°; C5-C6-C7-C8 -2°; C7-C8-C9-F10 0° | 8.1 |

CC(=O)[C@@H]1C[C@@H]1/C=C\C(F)(F)F:

| conformer | shape | ΔE (kJ/mol) |
| --- | --- | --- |
| 1 | C1-C2-C4-C5 -166°; C5-C6-C7-C8 152°; C7-C8-C9-F10 6° | 0.0 |
| 2 | C1-C2-C4-C5 -162°; C5-C6-C7-C8 150°; C7-C8-C9-F10 117° | 0.1 |

O/C=C/C=C/C=C/Br:

| conformer | shape | ΔE (kJ/mol) |
| --- | --- | --- |
| 1 | H9-O1-C2-C3 0°; C2-C3-C4-C5 180°; C4-C5-C6-C7 -180° | 0.0 |
| 2 | H9-O1-C2-C3 180°; C2-C3-C4-C5 -180°; C4-C5-C6-C7 180° | 3.8 |
| 3 | H9-O1-C2-C3 1°; C2-C3-C4-C5 -178°; C4-C5-C6-C7 33° | 12.9 |
| 4 | H9-O1-C2-C3 -179°; C2-C3-C4-C5 -178°; C4-C5-C6-C7 33° | 16.7 |
| 5 | H9-O1-C2-C3 -3°; C2-C3-C4-C5 -35°; C4-C5-C6-C7 -35° | 24.4 |

O/C=C/C=C\C=C/Br:

| conformer | shape | ΔE (kJ/mol) |
| --- | --- | --- |
| 1 | H9-O1-C2-C3 0°; C2-C3-C4-C5 180°; C4-C5-C6-C7 -180° | 0.0 |
| 2 | H9-O1-C2-C3 180°; C2-C3-C4-C5 -180°; C4-C5-C6-C7 -180° | 3.5 |
| 3 | H9-O1-C2-C3 2°; C2-C3-C4-C5 40°; C4-C5-C6-C7 -172° | 12.5 |
| 4 | H9-O1-C2-C3 -2°; C2-C3-C4-C5 -179°; C4-C5-C6-C7 57° | 14.6 |

O/C=C/C=C\C=C\Br:

| conformer | shape | ΔE (kJ/mol) |
| --- | --- | --- |
| 1 | H9-O1-C2-C3 0°; C2-C3-C4-C5 180°; C4-C5-C6-C7 180° | 0.0 |
| 2 | H9-O1-C2-C3 -180°; C2-C3-C4-C5 180°; C4-C5-C6-C7 -180° | 4.0 |
| 3 | H9-O1-C2-C3 0°; C2-C3-C4-C5 -177°; C4-C5-C6-C7 43° | 12.1 |
| 4 | H9-O1-C2-C3 3°; C2-C3-C4-C5 42°; C4-C5-C6-C7 -172° | 13.2 |